Conformers (calculated, gas phase, atoms numbered as in the SMILES, hydrogens last, ±0.1 kcal/mol)

C#C[C@]1(C)CC[C@H](C#N)CC1:

| conformer | shape | energy above the lowest (kcal/mol) |
| --- | --- | --- |
| 1 | C2 on C3 axial; C4 on C3 equatorial; C8 on C7 equatorial | 0.00 |
| 2 | C2 on C3 equatorial; C4 on C3 axial; C8 on C7 axial | 1.96 |
| 3 | differs in other angles | 6.49 |

CO[C@@H]1CCN([N+](=O)[O-])C1:

| conformer | shape | energy above the lowest (kcal/mol) |
| --- | --- | --- |
| 1 | C1-O2-C3-C4 -172°; C5-N6-N7-O8 -163° | 0.00 |
| 2 | C1-O2-C3-C4 -77°; C5-N6-N7-O8 -164° | 0.52 |
| 3 | C1-O2-C3-C4 -173°; C5-N6-N7-O8 -17° | 1.20 |
| 4 | C1-O2-C3-C4 -71°; C5-N6-N7-O8 164° | 1.34 |

CCc1cncc2cc3c(cc12)C[C@@H]([C@@H](NC)c1ccnnn1)C3:

| conformer | shape | energy above the lowest (kcal/mol) |
| --- | --- | --- |
| 1 | C1-C2-C3-C4 102°; C13-C14-C15-N16 -179°; C14-C15-N16-C17 -172°; C14-C15-C18-C19 114° | 0.00 |
| 2 | C1-C2-C3-C4 102°; C13-C14-C15-N16 179°; C14-C15-N16-C17 -174°; C14-C15-C18-C19 112° | 0.39 |
| 3 | C1-C2-C3-C4 0°; C13-C14-C15-N16 -178°; C14-C15-N16-C17 -166°; C14-C15-C18-C19 -81° | 0.57 |
| 4 | C1-C2-C3-C4 -100°; C13-C14-C15-N16 68°; C14-C15-N16-C17 -160°; C14-C15-C18-C19 -101° | 0.99 |

CCc1cncc2cc3c(cc12)C[C@@H]([C@H](NC)c1ccnnn1)C3:

| conformer | shape | energy above the lowest (kcal/mol) |
| --- | --- | --- |
| 1 | C1-C2-C3-C4 102°; C13-C14-C15-N16 -63°; C14-C15-N16-C17 166°; C14-C15-C18-C19 83° | 0.00 |
| 2 | C1-C2-C3-C4 -101°; C13-C14-C15-N16 -63°; C14-C15-N16-C17 166°; C14-C15-C18-C19 83° | 0.00 |
| 3 | C1-C2-C3-C4 1°; C13-C14-C15-N16 -64°; C14-C15-N16-C17 166°; C14-C15-C18-C19 81° | 0.67 |
| 4 | C1-C2-C3-C4 101°; C13-C14-C15-N16 -177°; C14-C15-N16-C17 160°; C14-C15-C18-C19 93° | 0.89 |

C=CCC[C@@H](C)C(=O)OC:

| conformer | shape | energy above the lowest (kcal/mol) |
| --- | --- | --- |
| 1 | C1-C2-C3-C4 117°; C2-C3-C4-C5 -61°; C3-C4-C5-C6 178°; C4-C5-C7-O8 -35°; C5-C7-O9-C10 177° | 0.00 |
| 2 | C1-C2-C3-C4 117°; C2-C3-C4-C5 180°; C3-C4-C5-C6 175°; C4-C5-C7-O8 -36°; C5-C7-O9-C10 176° | 0.22 |
| 3 | C1-C2-C3-C4 -118°; C2-C3-C4-C5 -176°; C3-C4-C5-C6 175°; C4-C5-C7-O8 -37°; C5-C7-O9-C10 177° | 0.39 |
| 4 | C1-C2-C3-C4 -122°; C2-C3-C4-C5 60°; C3-C4-C5-C6 62°; C4-C5-C7-O8 -98°; C5-C7-O9-C10 -177° | 0.60 |
| 5 | C1-C2-C3-C4 -1°; C2-C3-C4-C5 -178°; C3-C4-C5-C6 176°; C4-C5-C7-O8 -41°; C5-C7-O9-C10 177° | 0.63 |

CNC(=O)CP(=O)(O)O:

| conformer | shape | energy above the lowest (kcal/mol) |
| --- | --- | --- |
| 1 | C1-N2-C3-O4 2°; N2-C3-C5-P6 136°; C3-C5-P6-O7 177°; C5-P6-O8-H16 -33°; C5-P6-O9-H17 -140°; hydrogen bond O8-H···O4 1.78 Å | 0.00 |
| 2 | C1-N2-C3-O4 3°; N2-C3-C5-P6 131°; C3-C5-P6-O7 -75°; C5-P6-O8-H16 123°; C5-P6-O9-H17 -36°; hydrogen bond O9-H···O4 1.78 Å | 0.15 |
| 3 | C1-N2-C3-O4 1°; N2-C3-C5-P6 -41°; C3-C5-P6-O7 55°; C5-P6-O8-H16 -167°; C5-P6-O9-H17 109°; hydrogen bond N2-H···O7 2.08 Å | 2.29 |
| 4 | C1-N2-C3-O4 179°; N2-C3-C5-P6 137°; C3-C5-P6-O7 177°; C5-P6-O8-H16 -32°; C5-P6-O9-H17 -141°; hydrogen bond O8-H···O4 1.75 Å | 2.71 |
| 5 | C1-N2-C3-O4 173°; N2-C3-C5-P6 123°; C3-C5-P6-O7 -73°; C5-P6-O8-H16 -34°; C5-P6-O9-H17 121°; hydrogen bond O8-H···O4 1.80 Å | 2.74 |

17
CNC(=O)CP(=O)(O)O conformer 1, 0.00 kcal/mol
C 1.856 -0.701 1.999
N 1.338 -0.722 0.645
C 0.554 0.259 0.173
O 0.267 1.247 0.848
C 0.060 0.103 -1.248
P -1.689 0.529 -1.403
O -2.237 0.465 -2.750
O -1.784 1.929 -0.709
O -2.345 -0.521 -0.395
H 1.138 -1.117 2.704
H 2.775 -1.278 2.037
H 2.059 0.328 2.278
H 1.486 -1.531 0.071
H 0.605 0.807 -1.879
H 0.213 -0.901 -1.640
H -1.130 1.973 0.025
H -3.165 -0.869 -0.757

17
CNC(=O)CP(=O)(O)O conformer 2, 0.15 kcal/mol
C 0.298 -2.582 -1.338
N 0.037 -1.713 -0.207
C -0.350 -0.439 -0.371
O -0.565 0.044 -1.482
C -0.531 0.383 0.886
P 0.343 1.960 0.706
O 1.792 1.825 0.824
O -0.298 2.902 1.811
O -0.264 2.545 -0.613
H -0.367 -2.302 -2.148
H 1.326 -2.485 -1.682
H 0.107 -3.612 -1.050
H 0.275 -2.022 0.717
H -1.594 0.591 1.007
H -0.164 -0.124 1.776
H 0.389 3.225 2.400
H -0.436 1.805 -1.237

17
CNC(=O)CP(=O)(O)O conformer 3, 2.29 kcal/mol
C 1.805 1.801 1.011
N 1.061 0.746 0.356
C 0.452 -0.209 1.088
O 0.474 -0.232 2.306
C -0.248 -1.310 0.297
P -1.138 -0.752 -1.147
O -0.353 0.034 -2.104
O -1.737 -2.114 -1.675
O -2.418 0.022 -0.610
H 2.217 2.456 0.251
H 2.614 1.385 1.608
H 1.160 2.374 1.674
H 0.966 0.729 -0.648
H -0.927 -1.825 0.971
H 0.501 -2.025 -0.047
H -2.091 -2.047 -2.567
H -2.340 0.967 -0.764

17
CNC(=O)CP(=O)(O)O conformer 4, 2.71 kcal/mol
C 0.377 0.399 2.410
N 0.297 1.283 1.263
C 0.372 0.938 -0.033
O 0.272 1.787 -0.920
C 0.601 -0.519 -0.371
P -0.441 -1.062 -1.745
O -0.234 -2.435 -2.183
O -0.209 0.030 -2.840
O -1.894 -0.801 -1.137
H 0.379 1.012 3.306
H 1.297 -0.182 2.398
H -0.475 -0.278 2.459
H 0.124 2.263 1.415
H 0.438 -1.189 0.468
H 1.634 -0.632 -0.704
H -0.047 0.896 -2.398
H -2.493 -1.510 -1.386